## Reaction enthalpies from bond strengths (computed, isolated molecules, 298.15 K, bond dissociation enthalpies in kcal/mol, ±0.7 kcal/mol)

CC(C)(C)c1ccc2ccc(Cl)cc2n1 + Cl → CCl + CC(C)c1ccc2ccc(Cl)cc2n1; broken C-C in CC(C)(C)c1ccc2ccc(Cl)cc2n1 75.2, Cl-H in Cl 103.0; formed C-Cl in CCl 83.6, C-H in CC(C)c1ccc2ccc(Cl)cc2n1 85.8; ΔH 178.2 - 169.4 = 8.8 kcal/mol

CC(C)(C)c1ccc2ccc(S(C)(=O)=O)cc2n1 + ClCl → Cl + CC(C)(CCl)c1ccc2ccc(S(C)(=O)=O)cc2n1; broken H-C in CC(C)(C)c1ccc2ccc(S(C)(=O)=O)cc2n1 101.9, Cl-Cl in ClCl 57.8; formed H-Cl in Cl 103.0, C-Cl in CC(C)(CCl)c1ccc2ccc(S(C)(=O)=O)cc2n1 86.0; ΔH 159.7 - 189.0 = -29.3 kcal/mol